## Calculated effects of one substituent (isolated molecules, 298.15 K, machine-learned potential, ±0.5 kcal/mol)

### Bond dissociation enthalpy

substituent	molecule	product	bond dissociation enthalpy (kcal/mol)
isopropyl	CC(C)c1ccc2cc(C(C)(C)C)oc2c1	CC(C)c1c[c]c2cc(C(C)(C)C)oc2c1 + [H]	113.0
cyclopropyl	CC(C)(C)c1cc2ccc(C3CC3)cc2o1	CC(C)(C)c1cc2[c]cc(C3CC3)cc2o1 + [H]	113.1
methoxy	COc1ccc2cc(C(C)(C)C)oc2c1	COc1c[c]c2cc(C(C)(C)C)oc2c1 + [H]	113.3
acetyl	CC(=O)c1ccc2cc(C(C)(C)C)oc2c1	CC(=O)c1c[c]c2cc(C(C)(C)C)oc2c1 + [H]	113.4
chloro	CC(C)(C)c1cc2ccc(Cl)cc2o1	CC(C)(C)c1cc2[c]cc(Cl)cc2o1 + [H]	113.5
acetoxy	CC(=O)Oc1ccc2cc(C(C)(C)C)oc2c1	CC(=O)Oc1c[c]c2cc(C(C)(C)C)oc2c1 + [H]	113.6
methylsulfonyl	CC(C)(C)c1cc2ccc(S(C)(=O)=O)cc2o1	CC(C)(C)c1cc2[c]cc(S(C)(=O)=O)cc2o1 + [H]	113.8
cyano	CC(C)(C)c1cc2ccc(C#N)cc2o1	CC(C)(C)c1cc2[c]cc(C#N)cc2o1 + [H]	114.0

### Deprotonation enthalpy

substituent	molecule	product	deprotonation enthalpy (kcal/mol)
nitro	O=C(NC[N+](=O)[O-])OCC(F)(F)F	O=C(N[CH-][N+](=O)[O-])OCC(F)(F)F	341.7
formyl	O=CCNC(=O)OCC(F)(F)F	O=C[CH-]NC(=O)OCC(F)(F)F	346.4
acetyl	CC(=O)CNC(=O)OCC(F)(F)F	CC(=O)[CH-]NC(=O)OCC(F)(F)F	349.4
carboxy	O=C(O)CNC(=O)OCC(F)(F)F	O=C(O)[CH-]NC(=O)OCC(F)(F)F	353.1
methylsulfonyl	CS(=O)(=O)CNC(=O)OCC(F)(F)F	CS(=O)(=O)[CH-]NC(=O)OCC(F)(F)F	356.3
methoxycarbonyl	COC(=O)CNC(=O)OCC(F)(F)F	COC(=O)[CH-]NC(=O)OCC(F)(F)F	356.5
cyano	N#CCNC(=O)OCC(F)(F)F	N#C[CH-]NC(=O)OCC(F)(F)F	358.1
carbamoyl	NC(=O)CNC(=O)OCC(F)(F)F	NC(=O)[CH-]NC(=O)OCC(F)(F)F	359.0

### Oxime formation with NO

substituent	molecule	product	reaction enthalpy (kcal/mol)
fluoro	O=CC(F)CO	OCC(F)C=NO + O	-14.2
dimethylamino	CN(C)C(C=O)CO	CN(C)C(C=NO)CO + O	-13.9
4-pyridyl	O=CC(CO)c1ccncc1	OCC(C=NO)c1ccncc1 + O	-13.2
chloro	O=CC(Cl)CO	OCC(Cl)C=NO + O	-13.1
methyl	CC(C=O)CO	CC(C=NO)CO + O	-12.9
H	O=CCCO	OCCC=NO + O	-12.6
carboxymethyl	O=CC(CO)CC(=O)O	O=C(O)CC(C=NO)CO + O	-11.7
2-hydroxyethyl	O=CC(CO)CCO	OCCC(C=NO)CO + O	-11.1